Conformers of C[C@@H]1CO[C@@](NS(=O)(=O)c2ccccc2)(OC(F)(F)F)CC[C@H]1F (calculated, gas phase, atoms numbered as in the SMILES, hydrogens last, from a machine-learned potential, ±0.004 eV)

conformer: shape | energy above the lowest (eV)
- 1: O4-C5-N6-S7 -178°; C5-N6-S7-O8 -176°; N6-S7-C10-C11 100°; O4-C5-O16-C17 -40°; C5-O16-C17-F18 -160° | 0.000
- 2: O4-C5-N6-S7 -49°; C5-N6-S7-O8 -30°; N6-S7-C10-C11 56°; O4-C5-O16-C17 -30°; C5-O16-C17-F18 78° | 0.080
- 3: O4-C5-N6-S7 180°; C5-N6-S7-O8 55°; N6-S7-C10-C11 100°; O4-C5-O16-C17 -41°; C5-O16-C17-F18 81° | 0.090
- 4: O4-C5-N6-S7 177°; C5-N6-S7-O8 48°; N6-S7-C10-C11 99°; O4-C5-O16-C17 -38°; C5-O16-C17-F18 80° | 0.101
- 5: O4-C5-N6-S7 -176°; C5-N6-S7-O8 59°; N6-S7-C10-C11 100°; O4-C5-O16-C17 74°; C5-O16-C17-F18 -55° | 0.117